Proton affinities, computed (isolated molecules, 298.15 K, machine-learned potential, ±2 kJ/mol)

**CC(O)C(O)O**

{"ion_formed": "CC([OH2+])C(O)O", "atom": "O", "proton_affinity_kj_per_mol": 805.6}
{"ion_formed": "CC(O)C(O)[OH2+]", "atom": "O", "proton_affinity_kj_per_mol": 796.3}

**CC(O)C(O)Oc1ccccc1**

{"ion_formed": "CC(O)C(O)[OH+]c1ccccc1", "atom": "O", "proton_affinity_kj_per_mol": 825.7}
{"ion_formed": "CC([OH2+])C(O)Oc1ccccc1", "atom": "O", "proton_affinity_kj_per_mol": 817.0}
{"ion_formed": "CC(O)C([OH2+])Oc1ccccc1", "atom": "O", "proton_affinity_kj_per_mol": 811.3}

**CC(O)C(O)S(C)(=O)=O**

{"ion_formed": "CC(O)C(O)S(C)(=O)=[OH+]", "atom": "O", "proton_affinity_kj_per_mol": 830.8}
{"ion_formed": "CC([OH2+])C(O)S(C)(=O)=O", "atom": "O", "proton_affinity_kj_per_mol": 818.0}
{"ion_formed": "CC(O)C([OH2+])S(C)(=O)=O", "atom": "O", "proton_affinity_kj_per_mol": 777.6}

**CC(O)C(O)[N+](=O)[O-]**

{"ion_formed": "CC([OH2+])C(O)[N+](=O)[O-]", "atom": "O", "proton_affinity_kj_per_mol": 785.4}
{"ion_formed": "CC(O)C([OH2+])[N+](=O)[O-]", "atom": "O", "proton_affinity_kj_per_mol": 752.7}

**CC(O)C(O)c1ccc(C(F)(F)F)cc1**

{"ion_formed": "CC([OH2+])C(O)c1ccc(C(F)(F)F)cc1", "atom": "O", "proton_affinity_kj_per_mol": 814.7}
{"ion_formed": "CC(O)C([OH2+])c1ccc(C(F)(F)F)cc1", "atom": "O", "proton_affinity_kj_per_mol": 811.2}

**CC(O)C(O)c1ccc(F)cc1**

{"ion_formed": "CC(O)C([OH2+])c1ccc(F)cc1", "atom": "O", "proton_affinity_kj_per_mol": 827.8}
{"ion_formed": "CC([OH2+])C(O)c1ccc(F)cc1", "atom": "O", "proton_affinity_kj_per_mol": 825.6}